# Reaction thermochemistry, calculated (gas phase, 298.15 K, ±0.03 eV)

{"reaction": "FCC#CCC(F)(F)Cl + Cl (hydrogen chloride) = FCC#CCC(F)F + ClCl (chlorine)", "type": "reverse of the chlorination of a saturated carbon", "delta_h_ev": 1.250, "delta_g_ev": 1.208}
{"reaction": "C#CCF (fluoromethylacetylene) + CCC(F)F = FCC#CCC(F)F + C (methane)", "type": "reverse of the exchange of groups with methane", "delta_h_ev": -0.207, "delta_g_ev": -0.155}
{"reaction": "FCC=CCC(F)F = FCC#CCC(F)F + [H][H] (hydrogen)", "type": "reverse of the hydrogenation of the C#C bond to C=C", "delta_h_ev": 1.857, "delta_g_ev": 1.449}
{"reaction": "CCC#CCF + FCF = FCC#CCC(F)F + C (methane)", "type": "reverse of the exchange of groups with methane", "delta_h_ev": -0.324, "delta_g_ev": -0.250}
{"reaction": "FC(Cl)C#CCC(F)F + Cl (hydrogen chloride) = FCC#CCC(F)F + ClCl (chlorine)", "type": "reverse of the chlorination of a saturated carbon", "delta_h_ev": 1.185, "delta_g_ev": 1.148}
{"reaction": "CN(C)C(N)(O)CCl + Cl (hydrogen chloride) = CN(C)C(C)(N)O + ClCl (chlorine)", "type": "reverse of the chlorination of a saturated carbon", "delta_h_ev": 1.178, "delta_g_ev": 1.146}
{"reaction": "CC (ethane) + CN(C)C(N)O = CN(C)C(C)(N)O + C (methane)", "type": "reverse of the exchange of groups with methane", "delta_h_ev": -0.277, "delta_g_ev": -0.224}
{"reaction": "C=C(N)N(C)C + O (water) = CN(C)C(C)(N)O", "type": "reverse of the loss of water", "delta_h_ev": -0.562, "delta_g_ev": -0.062}
{"reaction": "CN(CCl)C(C)(N)O + Cl (hydrogen chloride) = CN(C)C(C)(N)O + ClCl (chlorine)", "type": "reverse of the chlorination of a saturated carbon", "delta_h_ev": 1.451, "delta_g_ev": 1.424}
{"reaction": "CC(=O)c1noc(F)c1Cl + Cl (hydrogen chloride) = CC(=O)c1cc(F)on1 + ClCl (chlorine)", "type": "reverse of the chlorination of the aromatic ring", "delta_h_ev": 0.884, "delta_g_ev": 0.860}
{"reaction": "CC(=O)c1noc(F)c1[N+](=O)[O-] + O (water) = CC(=O)c1cc(F)on1 + O[N+](=O)[O-] (nitric acid)", "type": "reverse of the nitration of the aromatic ring with nitric acid", "delta_h_ev": 0.658, "delta_g_ev": 0.593}
{"reaction": "CC(=NO)c1cc(F)on1 + O (water) = CC(=O)c1cc(F)on1 + NO (hydroxylamine)", "type": "reverse of the oxime formation", "delta_h_ev": 0.558, "delta_g_ev": 0.485}
{"reaction": "CC(O)(O)c1cc(F)on1 = CC(=O)c1cc(F)on1 + O (water)", "type": "reverse of the hydration of the carbonyl group", "delta_h_ev": 0.159, "delta_g_ev": -0.357}
{"reaction": "CC(O)c1cc(F)on1 = CC(=O)c1cc(F)on1 + [H][H] (hydrogen)", "type": "reverse of the hydrogenation of the C=O bond", "delta_h_ev": 0.624, "delta_g_ev": 0.233}
{"reaction": "COC(C)(O)c1cc(F)on1 = CC(=O)c1cc(F)on1 + CO (methanol)", "type": "reverse of the addition of methanol to the carbonyl group", "delta_h_ev": 0.359, "delta_g_ev": -0.222}
{"reaction": "CC(O)(C#N)c1cc(F)on1 = CC(=O)c1cc(F)on1 + C#N (hydrogen cyanide)", "type": "reverse of the addition of hydrogen cyanide to the carbonyl group", "delta_h_ev": 0.319, "delta_g_ev": -0.184}
{"reaction": "O=C(CCl)c1cc(F)on1 + Cl (hydrogen chloride) = CC(=O)c1cc(F)on1 + ClCl (chlorine)", "type": "reverse of the chlorination of a saturated carbon", "delta_h_ev": 0.998, "delta_g_ev": 0.968}
{"reaction": "NNc1nnnn1C(N)Cl + Cl (hydrogen chloride) = NCn1nnnc1NN + ClCl (chlorine)", "type": "reverse of the chlorination of a saturated carbon", "delta_h_ev": 1.221, "delta_g_ev": 1.193}